Computed enthalpies of isomers (isolated molecules, 298.15 K):

C6H12N2O2 (±0.8 kJ/mol)

isomer	ΔH relative to the lowest isomer listed (kJ/mol)
CN(C)[C@@H]1C(=O)N[C@@H]1CO	0.0
CN(C)[C@@H]1C(=O)N[C@H]1CO	6.3

C14H22NO4PS2 (±1.3 kJ/mol)

isomer	ΔH relative to the lowest isomer listed (kJ/mol)
C#C[C@@]1(S(N)(=O)=O)CC[C@@H](C(=O)O)[C@@H](P(C)C)[C@H]1C(=C)SC	20.3
C#C[C@@]1(S(N)(=O)=O)CC[C@@H](C(=O)O)[C@@H](P(C)C)[C@@H]1C(=C)SC	22.7
C#C[C@@]1(S(N)(=O)=O)CC[C@H](C(=O)O)[C@@H](P(C)C)[C@@H]1C(=C)SC	12.3
C#C[C@@]1(S(N)(=O)=O)CC[C@@H](C(=O)O)[C@H](P(C)C)[C@H]1C(=C)SC	0.0

C14H17F2N3O3 (±1.3 kJ/mol)

isomer	ΔH relative to the lowest isomer listed (kJ/mol)
C[C@@H]1CC[C@](NC(=O)c2cc(N)nc(C(F)F)c2)(C(=O)O)C1	0.0
C[C@@H]1CC[C@@](NC(=O)c2cc(N)nc(C(F)F)c2)(C(=O)O)C1	0.7

C15H27N7O2 (±1.4 kJ/mol)

isomer	ΔH relative to the lowest isomer listed (kJ/mol)
NN[C@@H](N)c1cocc1C(=O)N[C@@H]1C[C@@H]2CNCC[C@@H]2CNCN1	12.4
NN[C@@H](N)c1cocc1C(=O)N[C@@H]1C[C@H]2CNCC[C@@H]2CNCN1	20.5
NN[C@@H](N)c1cocc1C(=O)N[C@@H]1C[C@@H]2CNCC[C@H]2CNCN1	6.6
NN[C@@H](N)c1cocc1C(=O)N[C@H]1C[C@@H]2CNCC[C@@H]2CNCN1	0.0

C18H32 (±3 kJ/mol)

isomer	ΔH relative to the lowest isomer listed (kJ/mol)
C1CC[C@@H]2CCC[C@H]2[C@H](CCCC2CCC2)CC1	130.5
C1CCCC(CC[C@@H]2CC[C@H]3CC[C@H]3C2)CCC1	124.8
C[C@@H]1C[C@@H]2CC[C@H](C(C)(C)C)[C@H]2[C@H]2CCCC[C@@H]21	0.0

C8H13NO4 (±1 kJ/mol)

isomer	ΔH relative to the lowest isomer listed (kJ/mol)
CC(=O)N[C@@]12OCC[C@@H]1COCO2	0.0
CC(=O)N[C@@]12OCC[C@H]1COCO2	43.4

C4H7N3O4 (±2 kJ/mol)

isomer	ΔH relative to the lowest isomer listed (kJ/mol)
NC(=O)O[C@@H]([C@H]1CN1)[N+](=O)[O-]	341.6
N[C@@H](C(=O)NCC=O)[N+](=O)[O-]	293.2
O=[N+]([O-])[C@@H]1CCN([N+](=O)[O-])C1	611.5
N[C@@H](C=O)C(=O)NC[N+](=O)[O-]	284.3
CC(=O)ONC(=O)NC(N)=O	0.0

C5H10N2 (±0.7 kJ/mol)

isomer	ΔH relative to the lowest isomer listed (kJ/mol)
N[C@@H]1N[C@@H]1C1CC1	0.2
N[C@@H]1N[C@H]1C1CC1	0.0